Geometry (calculated, isolated molecules, Å, at the energy minimum):

27
C13H12N2
C -1.411 1.561 0.722
C 1.985 0.981 -2.493
H -1.044 -0.489 -3.332
C 0.391 -1.545 1.662
H -2.078 0.974 3.295
H 2.300 1.849 -1.914
C -0.033 -1.717 2.959
H 1.077 -2.237 1.197
H -1.268 2.499 -1.191
N 0.808 -3.735 4.354
C 0.040 -0.381 -3.315
H 0.023 1.728 -2.930
C 0.466 0.831 -2.491
H 2.353 1.096 -3.512
H -2.100 2.282 1.142
C 0.437 -2.837 3.723
C -0.973 0.472 1.509
C -1.391 0.269 2.846
C -0.934 -0.802 3.563
C -0.050 0.714 -1.078
N 0.374 -0.310 -0.369
H 2.442 0.095 -2.055
H 0.392 -0.283 -4.342
H -1.245 -0.965 4.584
C -0.073 -0.441 0.910
C -0.954 1.680 -0.560
H 0.467 -1.286 -2.885

Structure: CC(C)c1ccc2ccc(C#N)cc2n1

35
C15H19N
C 4.241 0.590 -0.956
C -2.517 0.705 0.650
H -4.676 -0.300 -2.710
C -2.129 -0.193 -0.380
H -0.459 -1.126 -1.344
H 3.605 0.119 -1.704
C -3.953 0.189 -2.056
H -1.889 1.994 2.231
C 2.117 1.333 1.790
H 5.280 0.351 -1.180
H -4.843 -2.218 -1.065
C -0.204 1.055 1.261
H 3.452 -1.941 -0.180
C 2.427 0.429 0.743
H 0.542 2.331 2.840
H 4.491 0.583 1.174
H 4.113 1.670 -1.030
H -2.649 -1.500 -1.947
H -3.567 0.913 0.806
H -4.501 0.864 -1.398
H -3.283 0.789 -2.670
C -1.584 1.311 1.448
H 5.129 -1.669 0.322
N 1.502 -0.135 -0.007
C -4.127 -1.711 -0.419
C 0.809 1.644 2.047
C 4.088 -1.425 0.537
C 3.864 0.081 0.434
C -3.177 -0.849 -1.247
H 2.919 1.764 2.373
H 3.847 -1.794 1.533
C 0.197 0.164 0.238
C -0.794 -0.448 -0.569
H -4.689 -1.101 0.289
H -3.580 -2.464 0.148

Structure: CC(C)c1ccc2ccc(C(C)C)nc2c1

30
C13H14N2O
C -0.103 0.512 0.311
N 0.164 -0.581 -0.456
C 0.774 2.247 1.756
H 1.372 -1.610 -2.629
C 0.100 -3.483 -1.047
H -0.650 3.664 2.514
O 1.761 4.105 2.853
C -2.458 0.383 -0.201
C -0.530 2.781 1.905
H 1.966 0.727 0.795
H 3.742 2.691 3.204
H 1.024 -3.128 -0.595
N 3.043 2.258 2.628
H 0.673 -2.868 -3.661
H 0.010 -1.229 -3.685
H -0.581 -3.777 -0.248
C -0.506 -2.382 -1.914
C 0.981 1.140 0.970
H -1.440 -2.749 -2.346
H -2.959 -1.241 -1.495
H 0.322 -4.363 -1.651
C -1.405 1.040 0.473
C 0.444 -1.998 -3.046
C -2.177 -0.714 -0.967
C -0.838 -1.173 -1.072
C 1.884 2.958 2.466
C -1.593 2.188 1.282
H -3.470 0.754 -0.103
H 3.043 1.258 2.564
H -2.592 2.590 1.395

Structure: CC(C)c1ccc2ccc(C(N)=O)cc2n1